## Deprotonation enthalpies, calculated (isolated molecules, 298.15 K, from a machine-learned potential, ±0.5 kcal/mol)

### COC1CC(C#N)CN1

ion formed: atom; deprotonation enthalpy (kcal/mol)
COC1CC(C#N)C[N-]1: N; 367.6
COC1C[C-](C#N)CN1: C; 372.3

### O=C1CC(F)CN1c1ccccc1

O=C1[CH-]C(F)CN1c1ccccc1: C; 353.3